# Enthalpies of isomers, computed (gas phase, 298.15 K, ±0.9 kJ/mol)

## C7H5F3N2O3

isomer: ΔH relative to the lowest isomer listed (kJ/mol)
- O/N=C(\OC(F)(F)F)c1cnccc1O: 0
- O/N=C(/OC(F)(F)F)c1cnccc1O: 12

## C5H7BO3S

- C=C/C=C(\S)C(=O)B(O)O: 0
- C=C/C=C(/S)C(=O)B(O)O: 32

## C9H10O2S

- C#C[C@H](C=C)S/C=C\OC(C)=O: 0
- C#C[C@H](C=C)S/C=C/OC(C)=O: 2

## C7H14N2O2

- CN(C)[C@H]1C[C@@H](C(N)=O)CO1: 0
- CN(C)[C@H]1C[C@H](C(N)=O)CO1: 3

## C9H13NOS

- C=CC(C=C)S/C=C\NC(C)=O: 0
- C=CC(C=C)S/C=C/NC(C)=O: 13

## C10H10F3N

- C[C@H]1N[C@@H]1c1ccc(C(F)(F)F)cc1: 0
- C[C@H]1N[C@H]1c1ccc(C(F)(F)F)cc1: 1

## C5H8O3

- COC(=O)[C@H]1O[C@@H]1C: 0
- COC(=O)[C@H]1O[C@H]1C: 3

## C6H10BFO2

- OB(O)/C(=C\CF)C1CC1: 0
- OB(O)/C(=C/CF)C1CC1: 2